# Electron affinities of radicals, computed (gas phase, 298.15 K, ±2 kJ/mol)

radical                        anion                           electron affinity (kJ/mol)
O=C([N]c1ccccn1)NC1CCNC2CCC21  O=C([N-]c1ccccn1)NC1CCNC2CCC21  279
O=C([N]C1CCNC2CCC12)Nc1ccccn1  O=C([N-]C1CCNC2CCC12)Nc1ccccn1  286
O=C(Nc1ccccn1)NC1CC[N]C2CCC21  O=C(Nc1ccccn1)NC1CC[N-]C2CCC21  104
C=Cc1cccc([N]CCO)c1            C=Cc1cccc([N-]CCO)c1            202
C=Cc1cccc(NCC[O])c1            C=Cc1cccc(NCC[O-])c1            242
[O]Cc1ccc2c(Br)c[nH]c2c1       [O-]Cc1ccc2c(Br)c[nH]c2c1       219
OCc1ccc2c(c1)[N]C=C2Br         OCc1ccc2c(Br)c[n-]c2c1          275